A distorted molecule, calculated positions (Å) and forces (eV/Å, ±0.009). Atoms in the order of the SMILES, hydrogens last

**C=C(CO/C=C/CF)[Si](C)(C)C**

Energy above the relaxed shape: 0.241 eV

{"atoms": ["C", "C", "C", "O", "C", "C", "C", "F", "Si", "C", "C", "C", "H", "H", "H", "H", "H", "H", "H", "H", "H", "H", "H", "H", "H", "H", "H", "H", "H"],
 "positions": [[1.831, -1.091, -1.801], [1.079, -0.524, -0.85], [-0.346, -0.967, -0.693], [-1.165, 0.197, -0.572], [-2.469, -0.019, -0.317], [-3.105, -1.189, -0.205], [-4.604, -1.267, 0.025], [-4.802, -1.715, 1.363], [1.762, 0.764, 0.339], [3.626, 0.657, 0.331], [1.1, 0.387, 2.044], [1.236, 2.474, -0.193], [1.425, -1.825, -2.489], [2.88, -0.849, -1.917], [-0.461, -1.566, 0.217], [-0.682, -1.565, -1.546], [-2.997, 0.921, -0.211], [-2.594, -2.134, -0.307], [-5.099, -1.867, -0.607], [-4.989, -0.215, 0.034], [4.04, 0.879, -0.654], [3.973, -0.333, 0.629], [4.044, 1.383, 1.03], [0.011, 0.442, 2.062], [1.394, -0.611, 2.374], [1.48, 1.104, 2.773], [0.15, 2.552, -0.217], [1.612, 2.701, -1.191], [1.623, 3.23, 0.492]],
 "forces": [[0.008, -0.003, 0.006], [-0.024, -0.009, -0.005], [0.01, 0.0, 0.013], [0.037, -0.026, 0.084], [-0.224, 0.031, -0.018], [-0.867, -0.514, -0.315], [2.904, 3.848, 3.479], [-0.196, -0.176, -0.772], [0.003, 0.019, 0.002], [0.001, 0.007, 0.007], [-0.015, -0.006, -0.013], [0.007, -0.014, 0.022], [0.001, 0.003, -0.001], [-0.006, -0.004, -0.005], [0.004, 0.002, -0.01], [-0.002, 0.006, 0.008], [-0.015, -0.001, -0.036], [0.112, 0.004, -0.001], [-1.753, -2.205, -2.099], [0.0, -0.965, -0.334], [0.0, -0.003, -0.002], [0.0, 0.0, -0.005], [0.0, -0.003, 0.001], [0.007, -0.004, -0.003], [0.004, 0.003, 0.004], [0.006, 0.002, 0.007], [-0.011, 0.005, 0.004], [0.008, 0.007, -0.022], [-0.003, -0.007, -0.002]]}

Bond to hydrogen, length, relaxed length, force on H away from its neighbour:
C1–H13 1.085 1.085 -0.002
C1–H14 1.083 1.083 -0.006
C3–H15 1.096 1.096 -0.010
C3–H16 1.095 1.095 -0.009
C5–H17 1.083 1.083 0.003
C6–H18 1.079 1.079 0.050
C7–H19 1.002 1.089 3.510
C7–H20 1.120 1.089 -0.909
C10–H21 1.091 1.091 0.001
C10–H22 1.091 1.091 -0.001
C10–H23 1.091 1.091 -0.001
C11–H24 1.091 1.091 -0.007
C11–H25 1.091 1.091 0.000
C11–H26 1.091 1.091 0.008
C12–H27 1.089 1.089 0.011
C12–H28 1.090 1.090 0.024
C12–H29 1.091 1.091 -0.007